Computed enthalpies of isomers (isolated molecules, 298.15 K, ±0.2 kcal/mol)

**C4H6FNO2**

| isomer | ΔH relative to the lowest isomer listed (kcal/mol) |
| --- | --- |
| O=C(O)[C@H]1C[N@@]1CF | 3.3 |
| O=C(O)[C@H]1C[N@]1CF | 0.0 |

**C15H20N2O2S**

| isomer | ΔH relative to the lowest isomer listed (kcal/mol) |
| --- | --- |
| COC(=O)c1ncc(/C=C/[C@H]2CC[C@@H]3CNC[C@H]3C2)s1 | 0.1 |
| COC(=O)c1ncc(/C=C/[C@H]2CC[C@H]3CNC[C@@H]3C2)s1 | 5.9 |
| COC(=O)c1ncc(/C=C/[C@H]2CC[C@@H]3CNC[C@@H]3C2)s1 | 0.0 |
| COC(=O)c1ncc(/C=C/[C@H]2CC[C@H]3CNC[C@H]3C2)s1 | 0.1 |